Reaction enthalpies from bond strengths (calculated, gas phase, 298.15 K, bond dissociation enthalpies in kJ/mol, ±3 kJ/mol)

COCCC(=O)OCc1ccc(C(F)(F)F)cc1 + water, O -> COCO + CC(=O)OCc1ccc(C(F)(F)F)cc1; broken C-C in COCCC(=O)OCc1ccc(C(F)(F)F)cc1 348.9, O-H in water, O 496.4; formed C-O in COCO 408.7, C-H in CC(=O)OCc1ccc(C(F)(F)F)cc1 412.5; ΔH 845.3 - 821.2 = 24.1 kJ/mol

COCCOC(=O)CN(C)C + hydrogen chloride, Cl -> COCCOC(=O)CCl + dimethylamine, CNC; broken C-N in COCCOC(=O)CN(C)C 312.1, Cl-H in hydrogen chloride, Cl 431.1; formed C-Cl in COCCOC(=O)CCl 321.6, N-H in dimethylamine, CNC 392.6; ΔH 743.2 - 714.2 = 29.0 kJ/mol